Enthalpies of isomers (computed, isolated molecules, 298.15 K, from a machine-learned potential, ±0.012 eV)

C11H21N5O3:

isomer,relative enthalpy (eV)
COC(=O)N[C@@]1(CN)CC[C@@H](N(C)C)[C@H](NC#N)O1,0.152
COC(=O)N[C@@]1(CN)CC[C@@H](N(C)C)[C@@H](NC#N)O1,0.105
COC(=O)N[C@@]1(CN)CC[C@H](N(C)C)[C@H](NC#N)O1,0.000
COC(=O)N[C@@]1(CN)CC[C@H](N(C)C)[C@@H](NC#N)O1,0.220

C14H22N2O:

isomer,relative enthalpy (eV)
CN(C)[C@@H]1C[C@H](OCc2ccccc2)CCN1,0.017
CN(C)[C@@H]1C[C@@H](OCc2ccccc2)CCN1,0.000